# Enthalpies of isomers (computed, isolated molecules, 298.15 K, ±0.3 kcal/mol)

## C8H10N6O3

isomer: enthalpy above the lowest of these (kcal/mol)
O=C(Nc1cnnnc1)[C@H]1NCC[C@H]1[N+](=O)[O-]: 2.0
O=C(Nc1cnnnc1)[C@H]1NCC[C@@H]1[N+](=O)[O-]: 0.0

## C4H8N4S

CC(C)n1nnnc1S: 8.5
CSc1cn[nH]c1NN: 16.5
CN(CN)c1nncs1: 2.8
CN(C)c1nnc(N)s1: 0.0